Conformers of O[C@H](CN(c1nsc(Oc2nnon2)n1)C(F)(F)F)C(F)(F)F (calculated, isolated molecules, atoms numbered as in the SMILES, hydrogens last, machine-learned potential, ±0.4 kJ/mol):

conformer	shape	relative energy (kJ/mol)
1	H24-O1-C2-C3 34°; O1-C2-C3-N4 52°; C2-C3-N4-C5 -91°; C3-N4-C5-N6 8°; S7-C8-O9-C10 -171°; hydrogen bond O1-H···N6 2.14 Å	0.0
2	H24-O1-C2-C3 29°; O1-C2-C3-N4 54°; C2-C3-N4-C5 -95°; C3-N4-C5-N6 16°; S7-C8-O9-C10 174°; hydrogen bond O1-H···N6 2.10 Å	0.1
3	H24-O1-C2-C3 46°; O1-C2-C3-N4 54°; C2-C3-N4-C5 -97°; C3-N4-C5-N6 -162°; S7-C8-O9-C10 -165°; hydrogen bond O1-H···N15 2.27 Å	1.2
4	H24-O1-C2-C3 -170°; O1-C2-C3-N4 65°; C2-C3-N4-C5 76°; C3-N4-C5-N6 -173°; S7-C8-O9-C10 1°	9.3